Computed reaction enthalpies from bond strengths (isolated molecules, 298.15 K, bond dissociation enthalpies in kJ/mol, machine-learned potential, ±2 kJ/mol)

CC(=O)Oc1nc(C(C)C)c[nH]1 + hydrogen sulfide (S) → CC(=O)S + CC(C)c1c[nH]c(O)n1
Broken: C-O in CC(=O)Oc1nc(C(C)C)c[nH]1 266.3, S-H in hydrogen sulfide (S) 380.5
Formed: C-S in CC(=O)S 310.1, O-H in CC(C)c1c[nH]c(O)n1 320.3
ΔH = 646.8 - 630.4 = 16.4 kJ/mol

COC(=O)CC(=O)NCCl + chlorine (ClCl) → hydrogen chloride (Cl) + COC(=O)CC(=O)NC(Cl)Cl
Broken: H-C in COC(=O)CC(=O)NCCl 395.9, Cl-Cl in chlorine (ClCl) 242.0
Formed: H-Cl in hydrogen chloride (Cl) 431.1, C-Cl in COC(=O)CC(=O)NC(Cl)Cl 314.4
ΔH = 637.9 - 745.5 = -107.6 kJ/mol

CCCB(O)O + hydrogen sulfide (S) → OB(O)CS + ethane (CC)
Broken: C-C in CCCB(O)O 348.3, S-H in hydrogen sulfide (S) 380.5
Formed: C-S in OB(O)CS 301.0, C-H in ethane (CC) 422.8
ΔH = 728.8 - 723.8 = 5.0 kJ/mol

CC(=O)OCNC(=O)c1ccccc1 + chlorine (ClCl) → O=C(Cl)c1ccccc1 + CC(=O)OCNCl
Broken: C-N in CC(=O)OCNC(=O)c1ccccc1 411.6, Cl-Cl in chlorine (ClCl) 242.0
Formed: C-Cl in O=C(Cl)c1ccccc1 351.5, N-Cl in CC(=O)OCNCl 259.5
ΔH = 653.6 - 611.0 = 42.6 kJ/mol